## Heats of reaction, computed (isolated molecules, 298.15 K, from a machine-learned potential, ±0.03 eV)

reaction: type, ΔH (eV)
CN(CC=O)C(=O)CC(F)(F)F + ClCl = CN(C(=O)CC(F)(F)F)C(Cl)C=O + Cl: chlorination of a saturated carbon, -1.195